Distorted molecules, calculated positions (bohr), relaxed positions (bohr), forces (hartree/bohr, ±0.00018) and work on the way back, half of force times distance (hartree). Atoms in the order of the SMILES, hydrogens last

C#CC1=C[C@H](C2CC2)C1

atom,x (bohr),y (bohr),z (bohr),x0 (bohr),y0 (bohr),z0 (bohr),Fx (hartree/bohr),Fy (hartree/bohr),Fz (hartree/bohr),work (hartree)
C1,-5.589,6.063,-1.792,-5.589,6.063,-1.792,0.0000,0.0002,0.0000,0.0000
C2,-3.914,4.601,-1.273,-3.914,4.601,-1.273,-0.0004,0.0002,0.0000,0.0000
C3,-1.993,2.871,-0.583,-1.993,2.871,-0.583,0.0005,-0.0001,-0.0003,0.0000
C4,0.192,2.121,-1.649,0.192,2.121,-1.649,-0.0003,0.0011,0.0004,0.0000
C5,0.861,0.328,0.482,0.861,0.328,0.482,-0.0001,0.0040,-0.0061,0.0000
C6,1.071,-2.419,-0.169,1.071,-2.419,-0.169,-0.0077,0.0239,-0.0095,0.0000
C7,3.615,-3.511,-0.790,3.615,-3.511,-0.790,0.0185,0.0142,-0.0158,0.0000
C8,2.408,-3.995,1.638,2.333,-4.185,1.657,-0.0415,-0.1056,0.0091,0.0117
C9,-1.685,1.191,1.721,-1.685,1.191,1.721,0.0000,-0.0004,0.0006,0.0000
H10,-7.045,7.360,-2.266,-7.045,7.360,-2.266,0.0001,-0.0002,0.0000,0.0000
H11,1.130,2.609,-3.398,1.130,2.609,-3.398,-0.0001,0.0000,0.0001,0.0000
H12,2.518,0.916,1.569,2.518,0.916,1.569,-0.0002,-0.0002,-0.0003,0.0000
H13,-0.520,-3.172,-1.217,-0.520,-3.172,-1.217,0.0004,-0.0017,0.0037,0.0000
H14,3.725,-4.944,-2.238,3.725,-4.944,-2.238,0.0000,-0.0019,0.0037,0.0000
H15,5.221,-2.252,-0.703,5.221,-2.252,-0.703,-0.0006,0.0022,-0.0054,0.0000
H16,1.585,-6.072,1.855,1.585,-6.072,1.855,0.0185,0.0460,-0.0028,0.0000
H17,3.084,-3.374,3.374,3.084,-3.374,3.374,0.0131,0.0186,0.0226,0.0000
H18,-3.081,-0.313,1.894,-3.081,-0.313,1.894,-0.0001,0.0001,0.0000,0.0000
H19,-1.508,2.180,3.518,-1.508,2.180,3.518,-0.0001,-0.0001,-0.0001,0.0000

Sum of the work: 0.0117 hartree. Energy above the relaxed shape: 0.0125 hartree

C=CCCC(=O)OOC(C)=O

atom,x (bohr),y (bohr),z (bohr),x0 (bohr),y0 (bohr),z0 (bohr),Fx (hartree/bohr),Fy (hartree/bohr),Fz (hartree/bohr),work (hartree)
C1,-1.928,-6.106,0.235,-1.876,-6.099,0.328,-0.0113,0.0978,0.1853,0.0087
C2,-0.778,-3.869,0.824,-0.677,-3.956,0.881,0.0209,-0.0157,0.0122,0.0021
C3,-0.690,-2.662,3.666,-0.765,-2.717,3.425,-0.0060,0.0345,-0.1506,0.0174
C4,-1.869,-0.074,3.312,-1.903,-0.056,3.298,-0.0005,0.0525,0.0381,0.0002
C5,-0.255,1.835,1.746,-0.222,1.658,1.778,0.0041,-0.0598,0.0358,0.0059
O6,1.965,2.036,2.192,1.974,2.049,2.100,-0.0108,0.0202,-0.0175,0.0009
O7,-1.641,2.743,-0.199,-1.627,2.730,-0.127,0.0042,0.0010,0.0050,0.0002
O8,-0.096,4.353,-1.683,-0.092,4.408,-1.597,-0.0018,0.0190,0.0060,0.0008
C9,1.475,3.017,-3.192,1.387,3.059,-3.258,0.0064,0.0411,-0.0380,0.0018
C10,3.034,4.926,-4.721,3.021,4.899,-4.657,0.0018,0.0212,0.0597,0.0016
O11,1.444,0.829,-3.496,1.346,0.817,-3.461,0.0016,-0.0431,0.0050,0.0003
H12,-2.967,-7.145,1.738,-2.990,-7.088,1.730,0.0070,0.0091,-0.0142,0.0002
H13,-1.708,-6.865,-1.312,-1.764,-6.923,-1.535,0.0172,-0.0749,-0.1606,0.0196
H14,0.510,-2.955,-0.669,0.417,-3.005,-0.569,-0.0244,-0.0101,0.0256,0.0027
H15,1.175,-2.538,4.166,1.140,-2.558,4.201,0.0431,0.0013,0.0212,-0.0004
H16,-1.872,-3.626,4.719,-1.883,-3.857,4.725,-0.0487,-0.0544,0.0597,0.0067
H17,-1.911,0.774,5.334,-2.019,0.758,5.187,-0.0036,-0.0051,-0.0328,0.0026
H18,-3.807,-0.051,2.591,-3.789,-0.099,2.481,0.0039,-0.0080,0.0023,0.0001
H19,1.946,6.729,-4.937,2.058,6.689,-4.937,0.0147,-0.0165,0.0022,0.0012
H20,3.569,4.147,-6.457,3.551,4.065,-6.453,0.0054,-0.0124,-0.0236,0.0004
H21,4.790,5.225,-3.490,4.713,5.228,-3.534,-0.0232,0.0025,-0.0210,0.0014

Sum of the work: 0.0744 hartree. Energy above the relaxed shape: 0.0720 hartree

O=CCC(=O)C(F)(F)F

atom,x (bohr),y (bohr),z (bohr),x0 (bohr),y0 (bohr),z0 (bohr),Fx (hartree/bohr),Fy (hartree/bohr),Fz (hartree/bohr),work (hartree)
O1,-2.269,3.492,3.800,-2.313,3.365,3.737,0.0315,-0.0342,-0.0866,0.0042
C2,-1.386,2.957,1.556,-1.467,3.059,1.651,-0.0416,0.0755,0.1302,0.0117
C3,-1.676,0.426,0.455,-1.616,0.542,0.286,0.0380,0.0417,-0.0907,0.0112
C4,0.808,0.008,-1.054,0.769,0.039,-1.187,0.0051,0.1362,-0.1061,0.0091
O5,1.772,1.761,-2.691,1.778,1.569,-2.526,-0.0522,-0.0984,0.0961,0.0172
C6,1.988,-2.403,-0.918,1.918,-2.618,-0.866,-0.0379,-0.1138,0.0726,0.0154
F7,2.396,-2.883,1.621,2.581,-2.963,1.545,0.0060,0.0163,-0.0105,0.0003
F8,0.176,-4.450,-1.376,0.190,-4.364,-1.452,0.0245,0.0478,-0.0110,0.0026
F9,3.975,-2.940,-2.072,3.919,-2.954,-2.305,0.0340,0.0043,-0.0342,0.0030
H10,-0.540,4.773,0.768,-0.543,4.595,0.598,-0.0036,-0.0386,-0.0139,0.0046
H11,-3.095,0.680,-1.118,-3.144,0.683,-1.098,0.0096,-0.0061,0.0144,-0.0001
H12,-2.087,-1.146,1.492,-2.072,-0.953,1.618,-0.0136,-0.0306,0.0397,-0.0006

Sum of the work: 0.0788 hartree. Energy above the relaxed shape: 0.0854 hartree